# Bonds broken and formed (computed, gas phase, 298.15 K, bond dissociation enthalpies in kcal/mol, from a machine-learned potential, ±0.5 kcal/mol)

CC(=O)CC(N)CCl + OO (hydrogen peroxide) → CO (methanol) + NC(CCl)CC(=O)O
Broken: C-C in CC(=O)CC(N)CCl 85.5, O-O in OO (hydrogen peroxide) 50.1
Formed: C-O in CO (methanol) 91.8, C-O in NC(CCl)CC(=O)O 110.1
ΔH = 135.6 - 201.9 = -66.3 kcal/mol